Reaction enthalpies from bond strengths (calculated, isolated molecules, 298.15 K, bond dissociation enthalpies in kcal/mol, ±0.5 kcal/mol):

N#CC=CCF + OO -> OCF + N#CC=CO; broken C-C in N#CC=CCF 104.8, O-O in OO 50.1; formed C-O in OCF 103.1, C-O in N#CC=CO 115.5; ΔH 154.9 - 218.6 = -63.7 kcal/mol